Geometry, computed (isolated molecules, Å, at the energy minimum)

34
C12H15BrN2O4
C -2.38 0.96 -1.67
C 0.32 0.84 -0.05
C -0.95 -1.32 -0.01
H -0.92 2.58 -0.07
H -3.08 1.37 0.29
C 1.55 1.65 0.34
Br 2.25 -0.99 2.63
O -0.19 -3.23 1.26
C 0.43 -0.64 1.99
C 4.18 0.06 -1.36
H -0.87 -1.39 -1.10
H -3.09 -1.12 -0.13
H 4.71 -0.54 -2.08
C -2.25 -0.58 0.33
H 1.43 2.66 -0.07
N 3.98 1.36 0.38
H -1.58 0.46 -2.21
O 4.90 0.66 -0.43
C -0.98 -2.75 0.49
H -2.38 2.01 -1.99
H -2.40 -0.60 1.41
H -1.00 1.67 1.43
O -2.01 -3.44 -0.04
H -1.96 -4.33 0.34
C -0.96 1.57 0.34
C 0.32 -0.62 0.48
C -2.22 0.87 -0.16
H 1.63 1.77 1.42
O -0.43 -0.41 2.78
N 2.91 0.27 -1.28
H 1.19 -1.14 0.08
H -3.32 0.51 -1.99
C 2.83 1.09 -0.17
H 0.35 0.73 -1.14

Structure: C[C@@H]1C[C@@H](Cc2ncon2)[C@@H](C(=O)Br)[C@@H](C(=O)O)C1

34
C12H15BrN2O4
H 1.36 1.18 2.60
H -2.01 1.12 -1.50
O -3.44 3.32 1.37
Br -2.16 -2.05 -2.83
C -2.06 0.62 -0.53
C 1.27 -1.39 -0.62
C -0.67 0.12 -0.11
O 2.97 -2.96 -1.10
H 0.01 -0.44 -2.09
N -2.99 2.78 0.15
C 0.31 1.28 0.04
H 0.37 1.79 -0.93
H 3.21 -0.58 -0.12
H 2.41 0.23 -1.46
C -2.61 1.58 0.47
C 1.70 0.85 0.48
O 1.36 -2.70 -2.64
C -3.26 2.35 2.28
H 1.09 -0.49 2.10
H -0.10 2.01 0.75
H 2.74 0.13 2.24
N -2.75 1.26 1.81
H 2.36 1.72 0.41
C -1.03 -2.09 -1.23
H -2.75 -0.21 -0.62
O -1.13 -2.98 -0.45
H -3.54 2.57 3.29
H 1.16 -1.89 0.34
C -0.10 -0.90 -1.11
C 1.84 -2.41 -1.57
C 1.72 0.39 1.94
H 3.26 -3.60 -1.77
H -0.79 -0.39 0.86
C 2.24 -0.21 -0.47

Structure: C[C@@H]1C[C@@H](Cc2ncon2)[C@H](C(=O)Br)[C@@H](C(=O)O)C1

34
C12H15BrN2O4
C -2.88 1.72 0.47
H 5.15 -2.07 1.05
H -1.64 1.52 -1.92
Br -1.82 -2.21 2.84
C -1.51 1.14 0.18
H 0.45 -1.40 1.50
C -1.41 0.68 -1.27
O -3.65 2.12 -0.35
H -0.25 0.37 -3.74
C 2.74 -0.08 0.86
H -0.41 -1.82 -0.73
H 0.71 0.90 -1.51
H 0.98 -0.80 -3.28
C 0.31 -1.00 -0.61
O -3.09 -1.17 0.63
H -4.01 2.18 1.89
C -2.14 -1.00 1.32
H -0.82 1.99 0.32
C -0.04 0.10 -1.60
C 4.40 -1.32 0.89
O -3.13 1.79 1.80
N 3.53 0.46 -0.03
N 3.25 -1.21 1.47
H 1.28 1.40 0.61
H -0.73 -1.22 -3.15
C 1.40 0.48 1.17
H 1.29 -1.43 -0.84
H 1.36 0.72 2.23
H -2.17 -0.08 -1.45
O 4.66 -0.38 -0.01
C -1.08 0.08 1.20
C 0.29 -0.54 0.85
H -1.02 0.52 2.20
C -0.00 -0.42 -3.03

Structure: C[C@@H]1C[C@@H](Cc2ncon2)[C@H](C(=O)Br)[C@H](C(=O)O)C1

30
C8H18FNSSi
H -0.17 1.22 -1.89
H 0.52 -1.85 2.90
H -3.99 1.41 -1.72
C 2.17 0.52 1.35
F -1.74 0.05 -2.28
C -3.37 2.12 -1.17
C -1.29 0.85 -0.08
H -0.53 1.45 0.42
C -1.20 1.13 -1.57
H -1.16 -0.72 1.37
H 2.69 -2.95 -0.59
H 1.39 1.00 1.95
H 2.24 -2.19 2.97
H 3.07 0.47 1.96
C 1.36 -2.22 2.32
Si 1.64 -1.18 0.79
H 1.16 -3.26 2.06
H -3.93 3.04 -1.02
H 3.91 -1.97 0.22
H -2.15 2.50 -2.94
H 3.10 -1.35 -1.21
C 2.95 -1.94 -0.30
H -1.54 3.22 -1.45
N 0.21 -1.13 -0.16
H 2.38 1.17 0.50
H -1.89 -1.21 -0.15
S -2.94 1.44 0.46
C -1.08 -0.62 0.28
H 0.24 -1.35 -1.14
C -2.04 2.35 -1.87

Structure: C[Si](C)(C)NC[C@@H]1SCC[C@@H]1F

25
C10H10N2O2S
H 0.62 -0.98 -0.05
C 1.30 2.71 2.45
H 1.16 -1.63 -3.65
C -0.37 0.48 2.29
H 0.42 3.29 0.56
H 1.94 3.58 2.51
N -1.91 -1.07 -2.19
S -0.10 -3.09 -2.26
H -1.02 -0.37 2.22
H -0.42 -2.07 -4.38
O 1.11 -3.32 -1.44
C 0.49 0.64 3.37
C 0.45 -2.43 -3.84
C 1.32 1.76 3.46
H 0.93 -3.25 -4.38
C 0.45 2.56 1.36
O -1.24 1.36 0.21
N -2.12 0.06 -1.47
H 1.98 1.88 4.30
C -0.26 -0.79 -0.63
C -0.80 -1.56 -1.68
H 0.50 -0.10 4.16
C -0.37 1.45 1.29
H -2.91 0.64 -1.65
C -1.16 0.25 -0.54

Structure: C[S@@](=O)c1cc(Oc2ccccc2)[nH]n1

23
C6H8N4O2S3
H 0.48 -3.03 -3.77
C 0.47 2.40 2.66
S -1.65 -0.41 0.34
H 0.62 -0.97 0.83
S 0.93 -1.80 -3.51
C 0.15 -0.22 0.19
C 0.62 -0.36 -1.25
N -0.16 4.42 3.18
H -2.78 -2.28 -0.57
H 0.78 -2.50 -1.22
H -1.22 -2.77 0.12
H 1.70 -0.21 -1.29
H -1.62 -1.43 -2.45
N 1.53 2.66 3.38
S 1.31 4.17 3.91
O 0.97 2.05 0.12
N -0.49 3.36 2.53
C 0.28 -1.74 -1.82
N -1.14 -2.06 -1.82
C 0.52 1.14 0.73
H 0.16 0.42 -1.86
C -1.72 -2.03 -0.51
O 0.27 1.19 2.09

Structure: O=C(Oc1nnsn1)[C@@H]1C[C@H](S)NCS1